Computed tautomeric equilibria (gas phase, 298.15 K, machine-learned potential, ±2 kJ/mol)

tautomer A: tautomer B; ΔH (A to B) (kJ/mol); ΔG (A to B) (kJ/mol); B at equilibrium (%)
N#Cc1cccc(C(=O)NCCO)c1: N#Cc1cccc(C(O)=NCCO)c1; 43.9; 45.1; <1
COC(=O)CNC(=O)COC(C)=O: COC(=O)CN=C(O)COC(C)=O; 58.8; 64.9; <1
COC(=O)CNC(=O)COC(C)=O: C=C(O)OCC(O)=NCC(=O)OC; 161.6; 172.9; <1
COC(=O)CNC(=O)COC(C)=O: COC(O)=CN=C(O)COC(C)=O; 135.7; 140.9; <1
COC(=O)CNC(=O)COC(C)=O: C=C(O)OC=C(O)NC=C(O)OC; 313.9; 318.2; <1